# Bonds broken and formed, calculated (gas phase, 298.15 K, bond dissociation enthalpies in kcal/mol, ±0.5 kcal/mol)

CCCC(=O)C=CC[N+](=O)[O-] + hydrogen bromide, Br -> CCCC(=O)C=CCBr + O=[NH+][O-]
Broken: C-N in CCCC(=O)C=CC[N+](=O)[O-] 42.2, Br-H in hydrogen bromide, Br 87.2
Formed: C-Br in CCCC(=O)C=CCBr 52.7, N-H in O=[NH+][O-] 70.4
ΔH = 129.4 - 123.1 = 6.3 kcal/mol

CCCC=CC(=O)CBr + chlorine, ClCl -> O=C(C=CCCl)CBr + chloroethane, CCCl
Broken: C-C in CCCC=CC(=O)CBr 71.5, Cl-Cl in chlorine, ClCl 57.8
Formed: C-Cl in O=C(C=CCCl)CBr 65.1, C-Cl in chloroethane, CCCl 84.7
ΔH = 129.3 - 149.8 = -20.5 kcal/mol

CCCC=CC(=O)CC + water, O -> CCC(=O)C=CCC(C)O + hydrogen, [H][H]
Broken: C-H in CCCC=CC(=O)CC 99.0, O-H in water, O 118.6
Formed: C-O in CCC(=O)C=CCC(C)O 96.3, H-H in hydrogen, [H][H] 104.1
ΔH = 217.6 - 200.4 = 17.2 kcal/mol

CCCC=CC(=O)CC1CC1 + methane, C -> (2-oxopropyl)cyclopropane, CC(=O)CC1CC1 + C=CCCC
Broken: C-C in CCCC=CC(=O)CC1CC1 96.3, C-H in methane, C 104.7
Formed: C-C in (2-oxopropyl)cyclopropane, CC(=O)CC1CC1 84.1, C-H in C=CCCC 111.1
ΔH = 201.0 - 195.2 = 5.8 kcal/mol